Electron affinities of radicals (computed, isolated molecules, 298.15 K, from a machine-learned potential, ±2 kJ/mol)

radical,anion,electron affinity (kJ/mol)
CN(C)CC([O])CC#N,CN(C)CC([O-])CC#N,246
CN(C)CC(O)[CH]C#N,CN(C)CC(O)[CH-]C#N,175